**Proton affinities, calculated (gas phase, 298.15 K, machine-learned potential, ±2 kJ/mol)**

**C#Cc1cncc(N)c1**

ion formed	atom	proton affinity (kJ/mol)
C#Cc1c[nH+]cc(N)c1	N	946
C#Cc1cncc([NH3+])c1	N	846

**C=CC([SiH3])S(C)=O**

ion formed	atom	proton affinity (kJ/mol)
C=CC([SiH3])S(C)=[OH+]	O	899

**NCC(CC=O)CCO**

ion formed	atom	proton affinity (kJ/mol)
[NH3+]CC(CC=O)CCO	N	994